Computed positions (bohr), relaxed molecules. Atoms in the order of the SMILES, hydrogens last

C=C[C@@H](N/C=C/[S@@](C)=O)[C@@H]1CO1

Bonds of each atom but hydrogen, with their lengths:
C1: C2 2.514, H13 2.041, H14 2.044
C2: C1 2.514, C3 2.848, H15 2.050
C3: C2 2.848, N4 2.726, C10 2.868, H16 2.078
N4: C3 2.726, C5 2.601, H17 1.908
C5: N4 2.601, C6 2.533, H18 2.047
C6: C5 2.533, S7 3.338, H19 2.041
S7: C6 3.338, C8 3.400, O9 2.804
C8: S7 3.400, H20 2.056, H21 2.058, H22 2.055
O9: S7 2.804
C10: C3 2.868, C11 2.753, O12 2.695, H23 2.048
C11: C10 2.753, O12 2.723, H24 2.044, H25 2.044
O12: C10 2.695, C11 2.723

Double bonds: C1=C2, C5=C6, S7=O9

Angles: C1–C2–C3 125°, C2–C3–N4 114°, C2–C3–C10 108°, N4–C3–C10 109°, C3–N4–C5 120°, N4–C5–C6 127°, C5–C6–S7 118°, C6–S7–C8 97°, C6–S7–O9 107°, C8–S7–O9 106°, C3–C10–C11 122°, C3–C10–O12 117°, C11–C10–O12 60°, C10–C11–O12 59°, C10–O12–C11 61°

C1: at (2.715, -2.520, -1.311)
C2: at (1.962, -0.637, -2.797)
C3: at (0.934, 1.851, -1.867)
N4: at (0.458, 1.917, 0.816)
C5: at (-1.671, 0.789, 1.795)
C6: at (-3.160, -0.909, 0.648)
S7: at (-5.803, -2.046, 2.340)
C8: at (-4.766, -5.274, 2.593)
O9: at (-5.654, -0.975, 4.927)
C10: at (2.832, 3.893, -2.541)
C11: at (5.011, 4.425, -0.945)
O12: at (2.856, 6.089, -0.979)
H13: at (3.481, -4.238, -2.104)
H14: at (2.561, -2.378, 0.722)
H15: at (2.105, -0.814, -4.834)
H16: at (-0.823, 2.253, -2.902)
H17: at (0.827, 3.634, 1.563)
H18: at (-2.134, 1.318, 3.718)
H19: at (-2.925, -1.592, -1.261)
H20: at (-2.989, -5.283, 3.628)
H21: at (-4.528, -6.059, 0.706)
H22: at (-6.219, -6.305, 3.618)
H23: at (2.979, 4.283, -4.546)
H24: at (6.705, 5.212, -1.776)
H25: at (5.249, 3.370, 0.790)

Clc1ccc([C@@H]2O[C@@H]2Cl)cc1

Bonds of each atom but hydrogen, with their lengths:
Cl1: C2 3.269
C2: Cl1 3.269, C3 2.625, C11 2.623
C3: C2 2.625, C4 2.624, H12 2.040
C4: C3 2.624, C5 2.631, H13 2.040
C5: C4 2.631, C6 2.799, C10 2.634
C6: C5 2.799, O7 2.725, C8 2.771, H14 2.049
O7: C6 2.725, C8 2.639
C8: C6 2.771, O7 2.639, Cl9 3.304, H15 2.043
Cl9: C8 3.304
C10: C5 2.634, C11 2.623, H16 2.045
C11: C2 2.623, C10 2.623, H17 2.040

Aromatic bonds: C2:C3, C2:C11, C3:C4, C4:C5, C5:C10, C10:C11

Angles: Cl1–C2–C3 120°, Cl1–C2–C11 119°, C3–C2–C11 121°, C2–C3–C4 119°, C3–C4–C5 120°, C4–C5–C6 122°, C4–C5–C10 119°, C6–C5–C10 119°, C5–C6–O7 118°, C5–C6–C8 123°, O7–C6–C8 57°, C6–O7–C8 62°, C6–C8–O7 60°, C6–C8–Cl9 121°, O7–C8–Cl9 117°, C5–C10–C11 121°, C2–C11–C10 119°

Cl1: at (-4.768, 2.537, -5.747)
C2: at (-2.734, 1.321, -3.495)
C3: at (-3.679, 0.593, -1.157)
C4: at (-2.039, -0.378, 0.646)
C5: at (0.525, -0.630, 0.113)
C6: at (2.328, -1.644, 1.998)
O7: at (1.300, -2.702, 4.289)
C8: at (2.734, -0.495, 4.487)
Cl9: at (1.158, 2.268, 5.379)
C10: at (1.433, 0.087, -2.253)
C11: at (-0.185, 1.076, -4.065)
H12: at (-5.672, 0.787, -0.765)
H13: at (-2.745, -0.960, 2.469)
H14: at (3.891, -2.721, 1.225)
H15: at (4.521, -0.660, 5.464)
H16: at (3.420, -0.124, -2.686)
H17: at (0.510, 1.642, -5.898)

CO/C=C\C=N\c1ccc(N)cc1

Bonds of each atom but hydrogen, with their lengths:
C1: O2 2.682, H14 2.048, H15 2.062, H16 2.061
O2: C1 2.682, C3 2.555
C3: O2 2.555, C4 2.534, H17 2.051
C4: C3 2.534, C5 2.734, H18 2.039
C5: C4 2.734, N6 2.424, H19 2.063
N6: C5 2.424, C7 2.663
C7: N6 2.663, C8 2.638, C13 2.636
C8: C7 2.638, C9 2.623, H20 2.045
C9: C8 2.623, C10 2.637, H21 2.046
C10: C9 2.637, N11 2.646, C12 2.638
N11: C10 2.646, H22 1.902, H23 1.902
C12: C10 2.638, C13 2.618, H24 2.046
C13: C7 2.636, C12 2.618, H25 2.043

Double bonds: C3=C4, C5=N6
Aromatic bonds: C7:C8, C7:C13, C8:C9, C9:C10, C10:C12, C12:C13

Angles: C1–O2–C3 114°, O2–C3–C4 122°, C3–C4–C5 123°, C4–C5–N6 121°, C5–N6–C7 118°, N6–C7–C8 124°, N6–C7–C13 118°, C8–C7–C13 118°, C7–C8–C9 121°, C8–C9–C10 121°, C9–C10–N11 121°, C9–C10–C12 119°, N11–C10–C12 121°, C10–C12–C13 121°, C7–C13–C12 121°

C1: at (-1.015, -7.678, 5.766)
O2: at (-0.522, -5.378, 4.478)
C3: at (0.460, -3.540, 5.956)
C4: at (0.999, -1.227, 5.073)
C5: at (0.587, -0.471, 2.478)
N6: at (1.165, 1.763, 1.736)
C7: at (0.640, 2.417, -0.792)
C8: at (-1.495, 1.596, -2.106)
C9: at (-1.907, 2.335, -4.589)
C10: at (-0.193, 3.911, -5.827)
N11: at (-0.541, 4.549, -8.371)
C12: at (1.923, 4.762, -4.502)
C13: at (2.312, 4.049, -2.013)
H14: at (-1.757, -8.983, 4.373)
H15: at (-2.411, -7.396, 7.257)
H16: at (0.717, -8.448, 6.575)
H17: at (0.794, -4.046, 7.915)
H18: at (1.786, 0.150, 6.355)
H19: at (-0.199, -1.881, 1.193)
H20: at (-2.876, 0.416, -1.166)
H21: at (-3.581, 1.694, -5.576)
H22: at (0.263, 6.201, -8.864)
H23: at (-2.354, 4.482, -8.943)
H24: at (3.267, 5.995, -5.430)
H25: at (3.936, 4.732, -0.978)

C[S@](=O)C1=CCC[C@H]1[S@@](C)=O

Bonds of each atom but hydrogen, with their lengths:
C1: S2 3.396, H12 2.054, H13 2.056, H14 2.056
S2: C1 3.396, O3 2.800, C4 3.367
O3: S2 2.800
C4: S2 3.367, C5 2.523, C8 2.837
C5: C4 2.523, C6 2.836, H15 2.043
C6: C5 2.836, C7 2.919, H16 2.061, H17 2.064
C7: C6 2.919, C8 2.917, H18 2.056, H19 2.061
C8: C4 2.837, C7 2.917, S9 3.446, H20 2.062
S9: C8 3.446, C10 3.390, O11 2.809
C10: S9 3.390, H21 2.053, H22 2.055, H23 2.057
O11: S9 2.809

Double bonds: S2=O3, C4=C5, S9=O11

Angles: C1–S2–O3 108°, C1–S2–C4 97°, O3–S2–C4 106°, S2–C4–C5 120°, S2–C4–C8 127°, C5–C4–C8 112°, C4–C5–C6 112°, C5–C6–C7 104°, C6–C7–C8 106°, C4–C8–C7 104°, C4–C8–S9 114°, C7–C8–S9 113°, C8–S9–C10 99°, C8–S9–O11 105°, C10–S9–O11 107°

C1: at (5.011, 2.549, 0.565)
S2: at (1.822, 3.666, 0.902)
O3: at (1.573, 4.794, 3.453)
C4: at (0.344, 0.647, 1.098)
C5: at (-1.408, 0.197, 2.857)
C6: at (-2.625, -2.344, 2.531)
C7: at (-1.071, -3.608, 0.408)
C8: at (0.650, -1.528, -0.697)
S9: at (-0.076, -0.755, -3.976)
C10: at (-3.097, 0.707, -3.499)
O11: at (1.716, 1.293, -4.673)
H12: at (6.198, 4.225, 0.619)
H13: at (5.464, 1.297, 2.132)
H14: at (5.179, 1.624, -1.264)
H15: at (-1.904, 1.542, 4.312)
H16: at (-2.587, -3.451, 4.269)
H17: at (-4.612, -2.123, 2.020)
H18: at (0.101, -5.112, 1.176)
H19: at (-2.260, -4.463, -1.042)
H20: at (2.613, -2.139, -0.861)
H21: at (-3.756, 1.268, -5.361)
H22: at (-2.871, 2.358, -2.296)
H23: at (-4.403, -0.649, -2.671)

Fc1ccc(-c2c[nH]c3ccccc23)cc1

Bonds of each atom but hydrogen, with their lengths:
F1: C2 2.540
C2: F1 2.540, C3 2.612, C16 2.613
C3: C2 2.612, C4 2.626, H17 2.040
C4: C3 2.626, C5 2.641, H18 2.044
C5: C4 2.641, C6 2.770, C15 2.643
C6: C5 2.770, C7 2.589, C14 2.724
C7: C6 2.589, N8 2.598, H19 2.035
N8: C7 2.598, C9 2.594, H20 1.893
C9: N8 2.594, C10 2.635, C14 2.667
C10: C9 2.635, C11 2.615, H21 2.042
C11: C10 2.615, C12 2.658, H22 2.040
C12: C11 2.658, C13 2.613, H23 2.043
C13: C12 2.613, C14 2.650, H24 2.042
C14: C6 2.724, C9 2.667, C13 2.650
C15: C5 2.643, C16 2.627, H25 2.042
C16: C2 2.613, C15 2.627, H26 2.040

Aromatic bonds: C2:C3, C2:C16, C3:C4, C4:C5, C5:C15, C6:C7, C6:C14, C7:N8, N8:C9, C9:C10, C9:C14, C10:C11, C11:C12, C12:C13, C13:C14, C15:C16

Angles: F1–C2–C3 119°, F1–C2–C16 119°, C3–C2–C16 122°, C2–C3–C4 119°, C3–C4–C5 121°, C4–C5–C6 121°, C4–C5–C15 118°, C6–C5–C15 121°, C5–C6–C7 126°, C5–C6–C14 128°, C7–C6–C14 106°, C6–C7–N8 110°, C7–N8–C9 109°, N8–C9–C10 130°, N8–C9–C14 107°, C10–C9–C14 123°, C9–C10–C11 117°, C10–C11–C12 121°, C11–C12–C13 121°, C12–C13–C14 119°, C6–C14–C9 107°, C6–C14–C13 134°, C9–C14–C13 119°, C5–C15–C16 121°, C2–C16–C15 119°

F1: at (-4.851, -0.589, -8.934)
C2: at (-3.728, -0.120, -6.704)
C3: at (-2.463, 2.142, -6.377)
C4: at (-1.294, 2.602, -4.071)
C5: at (-1.404, 0.844, -2.103)
C6: at (-0.207, 1.368, 0.340)
C7: at (-0.186, 3.647, 1.568)
N8: at (1.112, 3.435, 3.808)
C9: at (1.950, 0.995, 4.082)
C10: at (3.360, -0.103, 6.018)
C11: at (3.984, -2.630, 5.764)
C12: at (3.242, -4.021, 3.624)
C13: at (1.850, -2.918, 1.708)
C14: at (1.162, -0.369, 1.930)
C15: at (-2.705, -1.420, -2.514)
C16: at (-3.871, -1.919, -4.814)
H17: at (-2.381, 3.487, -7.908)
H18: at (-0.250, 4.339, -3.803)
H19: at (-1.044, 5.411, 1.027)
H20: at (1.331, 4.820, 5.080)
H21: at (3.949, 0.973, 7.651)
H22: at (5.072, -3.546, 7.227)
H23: at (3.784, -5.985, 3.478)
H24: at (1.319, -4.003, 0.062)
H25: at (-2.845, -2.785, -1.002)
H26: at (-4.889, -3.656, -5.144)

CO/C=C\CCOC

Bonds of each atom but hydrogen, with their lengths:
C1: O2 2.673, H9 2.050, H10 2.063, H11 2.064
O2: C1 2.673, C3 2.578
C3: O2 2.578, C4 2.518, H12 2.047
C4: C3 2.518, C5 2.826, H13 2.041
C5: C4 2.826, C6 2.865, H14 2.064, H15 2.058
C6: C5 2.865, O7 2.668, H16 2.073, H17 2.074
O7: C6 2.668, C8 2.659
C8: O7 2.659, H18 2.052, H19 2.067, H20 2.069

Double bond: C3=C4

Angles: C1–O2–C3 114°, O2–C3–C4 122°, C3–C4–C5 124°, C4–C5–C6 112°, C5–C6–O7 109°, C6–O7–C8 111°

C1: at (4.662, 5.215, 1.419)
O2: at (3.601, 2.821, 0.880)
C3: at (1.846, 2.865, -1.008)
C4: at (0.635, 0.791, -1.764)
C5: at (1.025, -1.775, -0.645)
C6: at (-1.349, -2.793, 0.595)
O7: at (-3.236, -3.081, -1.269)
C8: at (-5.530, -3.906, -0.208)
H9: at (6.026, 4.934, 2.924)
H10: at (5.621, 5.990, -0.235)
H11: at (3.213, 6.541, 2.052)
H12: at (1.503, 4.697, -1.855)
H13: at (-0.737, 1.001, -3.260)
H14: at (1.599, -3.108, -2.113)
H15: at (2.525, -1.704, 0.762)
H16: at (-2.004, -1.485, 2.064)
H17: at (-0.968, -4.624, 1.492)
H18: at (-6.873, -4.140, -1.742)
H19: at (-6.270, -2.524, 1.139)
H20: at (-5.294, -5.714, 0.769)

C[Si](C)(C)CC(=O)NCc1ccncc1

Bonds of each atom but hydrogen, with their lengths:
C1: Si2 3.527, H16 2.061, H17 2.062, H18 2.061
Si2: C1 3.527, C3 3.517, C4 3.530, C5 3.582
C3: Si2 3.517, H19 2.062, H20 2.060, H21 2.062
C4: Si2 3.530, H22 2.064, H23 2.062, H24 2.065
C5: Si2 3.582, C6 2.831, H25 2.061, H26 2.064
C6: C5 2.831, O7 2.308, N8 2.585
O7: C6 2.308
N8: C6 2.585, C9 2.746, H27 1.899
C9: N8 2.746, C10 2.847, H28 2.057, H29 2.055
C10: C9 2.847, C11 2.635, C15 2.627
C11: C10 2.635, C12 2.624, H30 2.042
C12: C11 2.624, N13 2.526, H31 2.047
N13: C12 2.526, C14 2.522
C14: N13 2.522, C15 2.627, H32 2.045
C15: C10 2.627, C14 2.627, H33 2.045

Double bond: C6=O7
Aromatic bonds: C10:C11, C10:C15, C11:C12, C12:N13, N13:C14, C14:C15

Angles: C1–Si2–C3 111°, C1–Si2–C4 110°, C1–Si2–C5 107°, C3–Si2–C4 110°, C3–Si2–C5 109°, C4–Si2–C5 109°, Si2–C5–C6 111°, C5–C6–O7 123°, C5–C6–N8 115°, O7–C6–N8 122°, C6–N8–C9 120°, N8–C9–C10 112°, C9–C10–C11 121°, C9–C10–C15 121°, C11–C10–C15 118°, C10–C11–C12 119°, C11–C12–N13 124°, C12–N13–C14 117°, N13–C14–C15 124°, C10–C15–C14 119°

C1: at (5.486, 3.982, 3.227)
Si2: at (2.544, 2.428, 2.058)
C3: at (-0.037, 2.669, 4.435)
C4: at (3.186, -0.959, 1.299)
C5: at (1.553, 4.123, -0.938)
C6: at (-0.842, 3.030, -1.980)
O7: at (-2.932, 3.649, -1.222)
N8: at (-0.539, 1.216, -3.797)
C9: at (-2.643, -0.398, -4.512)
C10: at (-2.948, -2.584, -2.713)
C11: at (-4.168, -2.278, -0.398)
C12: at (-4.269, -4.312, 1.257)
N13: at (-3.269, -6.581, 0.773)
C14: at (-2.125, -6.861, -1.457)
C15: at (-1.919, -4.943, -3.240)
H16: at (6.995, 3.887, 1.826)
H17: at (6.165, 3.066, 4.945)
H18: at (5.156, 5.969, 3.664)
H19: at (0.432, 1.601, 6.135)
H20: at (-1.801, 1.931, 3.668)
H21: at (-0.370, 4.630, 4.978)
H22: at (4.618, -1.149, -0.175)
H23: at (3.885, -1.948, 2.968)
H24: at (1.481, -1.938, 0.669)
H25: at (1.201, 6.100, -0.476)
H26: at (3.093, 4.032, -2.309)
H27: at (1.217, 0.544, -4.067)
H28: at (-2.318, -1.087, -6.423)
H29: at (-4.329, 0.777, -4.508)
H30: at (-4.993, -0.477, 0.099)
H31: at (-5.204, -4.117, 3.068)
H32: at (-1.336, -8.710, -1.834)
H33: at (-0.967, -5.297, -5.015)

CC(C)OC(=O)CC(N)=O

Bonds of each atom but hydrogen, with their lengths:
C1: C2 2.858, H11 2.057, H12 2.060, H13 2.054
C2: C1 2.858, C3 2.855, O4 2.746, H14 2.058
C3: C2 2.855, H15 2.055, H16 2.057, H17 2.058
O4: C2 2.746, C5 2.518
C5: O4 2.518, O6 2.288, C7 2.848
O6: C5 2.288
C7: C5 2.848, C8 2.882, H18 2.048, H19 2.066
C8: C7 2.882, N9 2.553, O10 2.296
N9: C8 2.553, H20 1.902, H21 1.895
O10: C8 2.296

Double bonds: C5=O6, C8=O10

Angles: C1–C2–C3 113°, C1–C2–O4 109°, C3–C2–O4 106°, C2–O4–C5 117°, O4–C5–O6 124°, O4–C5–C7 111°, O6–C5–C7 125°, C5–C7–C8 117°, C7–C8–N9 116°, C7–C8–O10 120°, N9–C8–O10 124°

C1: at (0.009, -0.178, -4.465)
C2: at (2.106, -0.354, -2.531)
C3: at (4.475, 1.030, -3.319)
O4: at (1.290, 0.849, -0.201)
C5: at (-0.152, -0.527, 1.338)
O6: at (-0.800, -2.677, 0.899)
C7: at (-0.790, 0.925, 3.704)
C8: at (-3.457, 0.608, 4.750)
N9: at (-4.497, -1.710, 4.495)
O10: at (-4.475, 2.356, 5.836)
H11: at (0.629, -1.011, -6.241)
H12: at (-0.475, 1.796, -4.801)
H13: at (-1.663, -1.183, -3.822)
H14: at (2.512, -2.324, -2.096)
H15: at (5.912, 0.913, -1.855)
H16: at (4.060, 3.012, -3.679)
H17: at (5.224, 0.193, -5.043)
H18: at (-0.462, 2.928, 3.429)
H19: at (0.511, 0.269, 5.169)
H20: at (-3.678, -2.986, 3.346)
H21: at (-6.283, -1.934, 5.087)